# Effects of one substituent, calculated (isolated molecules, 298.15 K, ±2 kJ/mol)

## Deprotonation enthalpy

substituent	molecule	product	deprotonation enthalpy (kJ/mol)
nitro	O=[N+]([O-])COCCc1ccccc1	O=[N+]([O-])[CH-]OCCc1ccccc1	1477
formyl	O=CCOCCc1ccccc1	O=C[CH-]OCCc1ccccc1	1491
acetyl	CC(=O)COCCc1ccccc1	CC(=O)[CH-]OCCc1ccccc1	1520
methylsulfonyl	CS(=O)(=O)COCCc1ccccc1	CS(=O)(=O)[CH-]OCCc1ccccc1	1534
carboxy	O=C(O)COCCc1ccccc1	O=C(O)[CH-]OCCc1ccccc1	1535
methoxycarbonyl	COC(=O)COCCc1ccccc1	COC(=O)[CH-]OCCc1ccccc1	1544
cyano	N#CCOCCc1ccccc1	N#C[CH-]OCCc1ccccc1	1551
carbamoyl	NC(=O)COCCc1ccccc1	NC(=O)[CH-]OCCc1ccccc1	1568

substituent	molecule	product	deprotonation enthalpy (kJ/mol)
carboxy	O=C(O)CNC(=O)c1ccccc1	O=C(O)C[N-]C(=O)c1ccccc1	1396
nitro	O=C(NC[N+](=O)[O-])c1ccccc1	O=C([N-]C[N+](=O)[O-])c1ccccc1	1416
chloro	O=C(NCCl)c1ccccc1	O=C([N-]CCl)c1ccccc1	1431
mercapto	O=C(NCS)c1ccccc1	O=C([N-]CS)c1ccccc1	1443
amino	NCNC(=O)c1ccccc1	NC[N-]C(=O)c1ccccc1	1465
tert-butyl	CC(C)(C)CNC(=O)c1ccccc1	CC(C)(C)C[N-]C(=O)c1ccccc1	1469
isopropyl	CC(C)CNC(=O)c1ccccc1	CC(C)C[N-]C(=O)c1ccccc1	1473
H	CNC(=O)c1ccccc1	C[N-]C(=O)c1ccccc1	1480

## Hydrogenation of the C=C bond with [H][H]

substituent	molecule	product	reaction enthalpy (kJ/mol)
difluoromethyl	COCC1C=C(C(F)F)C1	COCC1CC(C(F)F)C1	-146
bromo	COCC1C=C(Br)C1	COCC1CC(Br)C1	-139
H	COCC1C=CC1	COCC1CCC1	-136
cyano	COCC1C=C(C#N)C1	COCC1CC(C#N)C1	-135
4-pyridyl	COCC1C=C(c2ccncc2)C1	COCC1CC(c2ccncc2)C1	-121
amino	COCC1C=C(N)C1	COCC1CC(N)C1	-109